Isomers (computed, isolated molecules, 298.15 K)

C7H10FN3OS (±0.2 kcal/mol)

{"isomer": "O/N=C\\NNCCc1ccc(F)s1", "relative_enthalpy_kcal_per_mol": 0.0}
{"isomer": "O/N=C/NNCCc1ccc(F)s1", "relative_enthalpy_kcal_per_mol": 2.8}

C8H15NO (±0.2 kcal/mol)

{"isomer": "CC(=O)NC/C=C/C(C)C", "relative_enthalpy_kcal_per_mol": 0.0}
{"isomer": "CC(=O)NC/C=C\\C(C)C", "relative_enthalpy_kcal_per_mol": 1.0}

C17H18 (±0.7 kcal/mol)

{"isomer": "C[C@H](c1ccccc1)C1Cc2ccccc2C1", "relative_enthalpy_kcal_per_mol": 0.0}
{"isomer": "c1ccc([C@H]2CCC[C@@H]2c2ccccc2)cc1", "relative_enthalpy_kcal_per_mol": 4.2}
{"isomer": "CC(C)c1cccc(/C=C/c2ccccc2)c1", "relative_enthalpy_kcal_per_mol": 11.1}
{"isomer": "c1ccc(-c2cccc(CC3CCC3)c2)cc1", "relative_enthalpy_kcal_per_mol": 20.4}
{"isomer": "C#C[C@H]1CC[C@H](Cc2ccccc2)[C@H](C#C)C1", "relative_enthalpy_kcal_per_mol": 78.0}

C12H14O4 (±0.7 kcal/mol)

{"isomer": "CC(=O)COC(=O)OCc1ccc(C)cc1", "relative_enthalpy_kcal_per_mol": 0.0}
{"isomer": "CC(=O)CCOC(=O)OCc1ccccc1", "relative_enthalpy_kcal_per_mol": 0.9}
{"isomer": "COc1ccc(C[C@H](CC=O)C(=O)O)cc1", "relative_enthalpy_kcal_per_mol": 7.1}
{"isomer": "CC(=O)O[C@H](CC=O)COc1ccccc1", "relative_enthalpy_kcal_per_mol": 13.9}
{"isomer": "C=C(C)COC(=O)OCOc1ccccc1", "relative_enthalpy_kcal_per_mol": 20.5}
{"isomer": "O=C(OCOc1ccccc1)OCC1CC1", "relative_enthalpy_kcal_per_mol": 28.8}

C4H8O4 (±0.4 kcal/mol)

{"isomer": "O=C(O)C[C@H](O)CO", "relative_enthalpy_kcal_per_mol": 0.0}
{"isomer": "O=C(O)C(CO)CO", "relative_enthalpy_kcal_per_mol": 2.8}
{"isomer": "COOCC(=O)CO", "relative_enthalpy_kcal_per_mol": 89.0}
{"isomer": "COC[C@H]1COOO1", "relative_enthalpy_kcal_per_mol": 145.9}

C15H20BrN3O3S (±0.3 kcal/mol)

{"isomer": "CS(=O)(=O)c1cc(C(=O)N[C@]23CCC[C@H]2CCCN3)cnc1Br", "relative_enthalpy_kcal_per_mol": 0.0}
{"isomer": "CS(=O)(=O)c1cc(C(=O)N[C@]23CCC[C@@H]2CCCN3)cnc1Br", "relative_enthalpy_kcal_per_mol": 1.6}